Computed bond dissociation enthalpies of [N-]=[N+]=CC(=O)CCCO (gas phase, 298.15 K, machine-learned potential, ±2 kJ/mol)

{"bond": "C-C", "radicals_formed": "[N-]=[N+]=C[C]=O + [CH2]CCO", "bond_dissociation_enthalpy_kj_per_mol": 355.8}
{"bond": "C-C", "radicals_formed": "[CH2]C(=O)C=[N+]=[N-] + [CH2]CO", "bond_dissociation_enthalpy_kj_per_mol": 359.4}
{"bond": "C-C", "radicals_formed": "[CH2]CC(=O)C=[N+]=[N-] + [CH2]O", "bond_dissociation_enthalpy_kj_per_mol": 366.6}
{"bond": "C-C", "radicals_formed": "[CH]=[N+]=[N-] + O=[C]CCCO", "bond_dissociation_enthalpy_kj_per_mol": 374.0}
{"bond": "C-H", "radicals_formed": "[N-]=[N+]=CC(=O)[CH]CCO + hydrogen atom, [H]", "bond_dissociation_enthalpy_kj_per_mol": 382.9}
{"bond": "C-H", "radicals_formed": "[N-]=[N+]=CC(=O)CC[CH]O + hydrogen atom, [H]", "bond_dissociation_enthalpy_kj_per_mol": 384.5}
{"bond": "C-O", "radicals_formed": "[CH2]CCC(=O)C=[N+]=[N-] + hydroxyl radical, [OH]", "bond_dissociation_enthalpy_kj_per_mol": 401.7}
{"bond": "C-H", "radicals_formed": "[N-]=[N+]=CC(=O)C[CH]CO + hydrogen atom, [H]", "bond_dissociation_enthalpy_kj_per_mol": 411.3}
{"bond": "C-H", "radicals_formed": "[N-]=[N+]=[C]C(=O)CCCO + hydrogen atom, [H]", "bond_dissociation_enthalpy_kj_per_mol": 438.3}
{"bond": "O-H", "radicals_formed": "[N-]=[N+]=CC(=O)CCC[O] + hydrogen atom, [H]", "bond_dissociation_enthalpy_kj_per_mol": 451.1}